Computed effects of one substituent (isolated molecules, 298.15 K, ±0.02 eV):

Bond dissociation enthalpy

| substituent | molecule | product | bond dissociation enthalpy (eV) |
| --- | --- | --- | --- |
| ethynyl | C#CCC(=O)CC(=O)OC | C#C[CH2] + COC(=O)C[C]=O | 3.180 |
| dimethylamino | COC(=O)CC(=O)CN(C)C | COC(=O)C[C]=O + [CH2]N(C)C | 3.370 |
| carboxy | COC(=O)CC(=O)CC(=O)O | COC(=O)C[C]=O + [CH2]C(=O)O | 3.482 |
| chloro | COC(=O)CC(=O)CCl | COC(=O)C[C]=O + [CH2]Cl | 3.539 |
| aminomethyl | COC(=O)CC(=O)CCN | COC(=O)C[C]=O + [CH2]CN | 3.753 |

| substituent | molecule | product | bond dissociation enthalpy (eV) |
| --- | --- | --- | --- |
| dimethylamino | CN(C)CS(=O)(=O)NCC(N)=O | CN(C)[CH]S(=O)(=O)NCC(N)=O + [H] | 3.953 |
| mercapto | NC(=O)CNS(=O)(=O)CS | NC(=O)CNS(=O)(=O)[CH]S + [H] | 4.015 |
| formyl | NC(=O)CNS(=O)(=O)CC=O | NC(=O)CNS(=O)(=O)[CH]C=O + [H] | 4.199 |
| chloro | NC(=O)CNS(=O)(=O)CCl | NC(=O)CNS(=O)(=O)[CH]Cl + [H] | 4.233 |
| carbamoyl | NC(=O)CNS(=O)(=O)CC(N)=O | NC(=O)[CH]S(=O)(=O)NCC(N)=O + [H] | 4.383 |

Hydrogenation of the C=O bond with [H][H]

| substituent | molecule | product | reaction enthalpy (eV) |
| --- | --- | --- | --- |
| fluoro | O=C(CF)C[N+](=O)[O-] | O=[N+]([O-])CC(O)CF | -0.962 |
| acetoxy | CC(=O)OCC(=O)C[N+](=O)[O-] | CC(=O)OCC(O)C[N+](=O)[O-] | -0.858 |
| dimethylamino | CN(C)CC(=O)C[N+](=O)[O-] | CN(C)CC(O)C[N+](=O)[O-] | -0.839 |
| hydroxymethyl | O=C(CCO)C[N+](=O)[O-] | O=[N+]([O-])CC(O)CCO | -0.828 |
| ethyl | CCCC(=O)C[N+](=O)[O-] | CCCC(O)C[N+](=O)[O-] | -0.815 |